**Calculated bonds broken and formed (isolated molecules, 298.15 K, bond dissociation enthalpies in kJ/mol, from a machine-learned potential, ±2 kJ/mol)**

CSCC(=O)Nc1cccc(C2CC2)c1 + chlorine (ClCl) -> CSCC(=O)Nc1cccc(C2(Cl)CC2)c1 + hydrogen chloride (Cl): ΔH -116 kJ/mol
  broken: C-H in CSCC(=O)Nc1cccc(C2CC2)c1 411, Cl-Cl in chlorine (ClCl) 242
  formed: C-Cl in CSCC(=O)Nc1cccc(C2(Cl)CC2)c1 338, H-Cl in hydrogen chloride (Cl) 431

CC(C)C1CCN(N)C1 + hydrogen sulfide (S) -> CC(C)C1CCN(S)C1 + ammonia (N): ΔH -66 kJ/mol
  broken: N-N in CC(C)C1CCN(N)C1 253, S-H in hydrogen sulfide (S) 380
  formed: N-S in CC(C)C1CCN(S)C1 250, N-H in ammonia (N) 449